# Acidities of CCSCC#N (calculated, isolated molecules, 298.15 K, from a machine-learned potential, ±1.8 kJ/mol)

ion formed: atom, deprotonation enthalpy (kJ/mol)
- CCS[CH-]C#N: C, 1493